Calculated enthalpies of isomers (isolated molecules, 298.15 K, machine-learned potential, ±1.1 kJ/mol)

C16H22N2OS

isomer: ΔH relative to the lowest isomer listed (kJ/mol)
- c1cc(O[C@H]2CCC[C@H]3CCC[C@H]4CCS[C@@]342)cnn1: 0.0
- c1cc(O[C@H]2CCC[C@H]3CCC[C@@H]4CCS[C@]342)cnn1: 7.9
- c1cc(O[C@H]2CCC[C@@H]3CCC[C@H]4CCS[C@]342)cnn1: 60.9
- c1cc(O[C@H]2CCC[C@H]3CCC[C@@H]4CCS[C@@]342)cnn1: 67.2

C9H14F3NO

- CC(=O)N[C@H]1CCCC[C@@H]1C(F)(F)F: 0.0
- CC(=O)N[C@H]1CCCC[C@H]1C(F)(F)F: 1.0

C15H21NO

- C=C[C@H](OC/C=C/c1ccncc1)C(C)(C)C: 0.0
- C=C[C@H](OC/C=C\c1ccncc1)C(C)(C)C: 6.2